Computed conformers (gas phase, atoms numbered as in the SMILES, hydrogens last, machine-learned potential, ±0.4 kJ/mol)

CC1CCN(C(=O)Nc2cnnnc2CCCc2cnno2)CC1

{"conformer": "1", "shape": "C4-N5-C6-O7 -4°; N5-C6-N8-C9 -180°; C6-N8-C9-C10 17°; N13-C14-C15-C16 -101°; C14-C15-C16-C17 -179°", "energy_above_the_lowest_kj_per_mol": 0.00}
{"conformer": "2", "shape": "C4-N5-C6-O7 -155°; N5-C6-N8-C9 -176°; C6-N8-C9-C10 -138°; N13-C14-C15-C16 -117°; C14-C15-C16-C17 55°", "energy_above_the_lowest_kj_per_mol": 2.53}
{"conformer": "3", "shape": "C4-N5-C6-O7 176°; N5-C6-N8-C9 -170°; C6-N8-C9-C10 -8°; N13-C14-C15-C16 10°; C14-C15-C16-C17 -177°", "energy_above_the_lowest_kj_per_mol": 9.73}
{"conformer": "4", "shape": "C4-N5-C6-O7 -151°; N5-C6-N8-C9 -174°; C6-N8-C9-C10 7°; N13-C14-C15-C16 103°; C14-C15-C16-C17 -60°", "energy_above_the_lowest_kj_per_mol": 13.91}
{"conformer": "5", "shape": "C4-N5-C6-O7 -3°; N5-C6-N8-C9 176°; C6-N8-C9-C10 19°; N13-C14-C15-C16 -101°; C14-C15-C16-C17 65°", "energy_above_the_lowest_kj_per_mol": 14.37}

C=C[C@H](O/C=C\C(=O)OC)[Si](C)(C)C

{"conformer": "1", "shape": "C1-C2-C3-O4 12°; C2-C3-O4-C5 75°; C3-O4-C5-C6 -177°; C5-C6-C7-O8 1°; C6-C7-O9-C10 -180°", "energy_above_the_lowest_kj_per_mol": 0.00}
{"conformer": "2", "shape": "C1-C2-C3-O4 12°; C2-C3-O4-C5 74°; C3-O4-C5-C6 177°; C5-C6-C7-O8 179°; C6-C7-O9-C10 -180°", "energy_above_the_lowest_kj_per_mol": 2.89}
{"conformer": "3", "shape": "C1-C2-C3-O4 -136°; C2-C3-O4-C5 69°; C3-O4-C5-C6 179°; C5-C6-C7-O8 0°; C6-C7-O9-C10 -180°", "energy_above_the_lowest_kj_per_mol": 3.09}
{"conformer": "4", "shape": "C1-C2-C3-O4 -135°; C2-C3-O4-C5 68°; C3-O4-C5-C6 -180°; C5-C6-C7-O8 178°; C6-C7-O9-C10 180°", "energy_above_the_lowest_kj_per_mol": 5.90}

NC[C@H]1CCc2c1ncc1c2CCCC1

{"conformer": "1", "shape": "H16-N1-C2-C3 61°; N1-C2-C3-C4 170°", "energy_above_the_lowest_kj_per_mol": 0.00}
{"conformer": "2", "shape": "H16-N1-C2-C3 -70°; N1-C2-C3-C4 -55°", "energy_above_the_lowest_kj_per_mol": 2.58}
{"conformer": "3", "shape": "H16-N1-C2-C3 -66°; N1-C2-C3-C4 -179°", "energy_above_the_lowest_kj_per_mol": 3.16}
{"conformer": "4", "shape": "H16-N1-C2-C3 67°; N1-C2-C3-C4 67°", "energy_above_the_lowest_kj_per_mol": 5.67}
{"conformer": "5", "shape": "H16-N1-C2-C3 60°; N1-C2-C3-C4 -56°", "energy_above_the_lowest_kj_per_mol": 6.30}

C[Si](C)(C)CN(CN)c1ccc(N)nn1

{"conformer": "1", "shape": "C1-Si2-C5-N6 58°; Si2-C5-N6-C7 -101°; C5-N6-C7-N8 -83°; N6-C7-N8-H29 56°; C5-N6-C9-C10 -25°", "energy_above_the_lowest_kj_per_mol": 0.00}
{"conformer": "2", "shape": "C1-Si2-C5-N6 177°; Si2-C5-N6-C7 -98°; C5-N6-C7-N8 -71°; N6-C7-N8-H29 -79°; C5-N6-C9-C10 -37°", "energy_above_the_lowest_kj_per_mol": 1.06}
{"conformer": "3", "shape": "C1-Si2-C5-N6 -165°; Si2-C5-N6-C7 -143°; C5-N6-C7-N8 -66°; N6-C7-N8-H29 58°; C5-N6-C9-C10 -174°", "energy_above_the_lowest_kj_per_mol": 2.63}
{"conformer": "4", "shape": "C1-Si2-C5-N6 -170°; Si2-C5-N6-C7 -109°; C5-N6-C7-N8 98°; N6-C7-N8-H29 -62°; C5-N6-C9-C10 -177°", "energy_above_the_lowest_kj_per_mol": 7.24}
{"conformer": "5", "shape": "C1-Si2-C5-N6 -58°; Si2-C5-N6-C7 -99°; C5-N6-C7-N8 -97°; N6-C7-N8-H29 178°; C5-N6-C9-C10 170°", "energy_above_the_lowest_kj_per_mol": 8.60}

C#C[C@H]1C[C@H]1S(C)(=O)=O

{"conformer": "1", "shape": "C4-C5-S6-C7 137°", "energy_above_the_lowest_kj_per_mol": 0.00}
{"conformer": "2", "shape": "C4-C5-S6-C7 -93°", "energy_above_the_lowest_kj_per_mol": 10.23}
{"conformer": "3", "shape": "C4-C5-S6-C7 18°", "energy_above_the_lowest_kj_per_mol": 14.91}

17
C#C[C@H]1C[C@H]1S(C)(=O)=O conformer 1, 0.00 kJ/mol
C 2.477 0.825 0.834
C 1.309 1.076 0.672
C -0.085 1.394 0.520
C -0.666 1.698 -0.834
C -1.068 0.437 -0.132
S -0.557 -1.086 -0.853
C -0.027 -2.047 0.526
O -1.734 -1.697 -1.397
O 0.579 -0.835 -1.688
H 3.509 0.608 0.951
H -0.509 1.936 1.353
H 0.001 1.573 -1.673
H -1.401 2.483 -0.909
H -2.055 0.367 0.302
H 0.819 -1.552 0.994
H 0.266 -3.013 0.121
H -0.859 -2.165 1.215

17
C#C[C@H]1C[C@H]1S(C)(=O)=O conformer 2, 10.23 kJ/mol
C 2.424 -2.199 -0.211
C 1.359 -1.773 -0.578
C 0.089 -1.300 -1.063
C -1.106 -1.209 -0.151
C -0.481 0.048 -0.675
S 0.397 1.097 0.432
C -0.862 2.232 0.932
O 0.781 0.335 1.582
O 1.373 1.828 -0.319
H 3.365 -2.550 0.132
H -0.118 -1.566 -2.090
H -0.913 -1.427 0.889
H -2.069 -1.498 -0.540
H -0.972 0.606 -1.460
H -1.202 2.797 0.069
H -0.388 2.895 1.652
H -1.675 1.683 1.399

17
C#C[C@H]1C[C@H]1S(C)(=O)=O conformer 3, 14.91 kJ/mol
C -2.638 0.658 -0.520
C -1.841 0.236 0.280
C -0.920 -0.282 1.257
C -0.024 -1.448 0.904
C 0.573 -0.096 1.133
S 1.377 0.860 -0.117
C 0.872 0.183 -1.666
O 0.888 2.202 -0.035
O 2.778 0.597 0.038
H -3.334 1.047 -1.221
H -1.285 -0.244 2.273
H -0.093 -1.807 -0.111
H 0.151 -2.205 1.653
H 1.115 0.065 2.055
H 1.267 -0.823 -1.772
H 1.324 0.843 -2.404
H -0.210 0.214 -1.747

C#C[C@H]1C[C@@H]1S(C)(=O)=O

{"conformer": "1", "shape": "C4-C5-S6-C7 -149°", "energy_above_the_lowest_kj_per_mol": 0.00}
{"conformer": "2", "shape": "C4-C5-S6-C7 81°", "energy_above_the_lowest_kj_per_mol": 2.18}
{"conformer": "3", "shape": "C4-C5-S6-C7 -24°", "energy_above_the_lowest_kj_per_mol": 21.59}
{"conformer": "4", "shape": "C4-C5-S6-C7 -47°", "energy_above_the_lowest_kj_per_mol": 21.61}

17
C#C[C@H]1C[C@@H]1S(C)(=O)=O conformer 1, 0.00 kJ/mol
C 2.744 -1.950 -0.518
C 1.837 -1.180 -0.709
C 0.745 -0.270 -0.928
C -0.517 -0.746 -1.595
C -0.519 -0.473 -0.122
S -1.381 0.954 0.422
C -0.470 1.452 1.849
O -2.690 0.556 0.845
O -1.222 1.964 -0.585
H 3.546 -2.626 -0.356
H 1.008 0.760 -1.125
H -0.569 -1.781 -1.891
H -1.021 -0.031 -2.226
H -0.567 -1.304 0.565
H -0.965 2.344 2.225
H 0.553 1.675 1.560
H -0.511 0.658 2.589

17
C#C[C@H]1C[C@@H]1S(C)(=O)=O conformer 2, 2.18 kJ/mol
C 0.416 1.505 3.406
C 0.297 1.373 2.214
C 0.165 1.205 0.792
C 1.280 0.567 0.008
C 0.018 -0.203 0.260
S -1.119 -0.408 -1.060
C -0.426 -1.744 -1.983
O -1.053 0.774 -1.871
O -2.369 -0.845 -0.518
H 0.514 1.627 4.456
H -0.403 1.960 0.267
H 2.157 0.253 0.552
H 1.434 0.946 -0.991
H 0.013 -1.013 0.974
H -0.387 -2.627 -1.350
H 0.561 -1.460 -2.335
H -1.098 -1.910 -2.821

17
C#C[C@H]1C[C@@H]1S(C)(=O)=O conformer 3, 21.59 kJ/mol
C 3.406 0.201 -1.287
C 2.275 -0.053 -0.957
C 0.932 -0.356 -0.542
C 0.675 -0.871 0.857
C 0.288 0.527 0.494
S -1.385 1.058 0.344
C -2.321 -0.404 0.004
O -1.787 1.543 1.630
O -1.478 1.907 -0.805
H 4.397 0.432 -1.587
H 0.284 -0.736 -1.319
H -0.101 -1.612 0.969
H 1.525 -0.985 1.511
H 0.878 1.342 0.892
H -2.322 -1.057 0.870
H -3.326 -0.035 -0.189
H -1.941 -0.902 -0.884

17
C#C[C@H]1C[C@@H]1S(C)(=O)=O conformer 4, 21.61 kJ/mol
C 1.101 -2.463 -2.365
C 0.540 -1.664 -1.660
C -0.126 -0.720 -0.802
C -0.737 -1.185 0.501
C 0.517 -0.377 0.519
S 0.570 1.267 1.152
C -0.823 2.098 0.446
O 1.754 1.886 0.636
O 0.357 1.192 2.566
H 1.599 -3.161 -2.992
H -0.648 0.076 -1.313
H -0.648 -2.230 0.749
H -1.656 -0.710 0.810
H 1.448 -0.872 0.758
H -1.743 1.576 0.691
H -0.687 2.212 -0.624
H -0.818 3.074 0.927